## Calculated reaction enthalpies from bond strengths (isolated molecules, 298.15 K, bond dissociation enthalpies in kJ/mol, ±3 kJ/mol)

O=C(C=CCCl)OCCCO + F → O=C(C=CCCl)OCF + CCO
Broken: C-C in O=C(C=CCCl)OCCCO 385.8, F-H in F 570.3
Formed: C-F in O=C(C=CCCl)OCF 478.6, C-H in CCO 426.3
ΔH = 956.1 - 904.9 = 51.2 kJ/mol

O=C(C=CCF)OCOC(F)(F)F + CCl → CC=CC(=O)OCOC(F)(F)F + FCCl
Broken: C-C in O=C(C=CCF)OCOC(F)(F)F 432.2, C-Cl in CCl 349.7
Formed: C-C in CC=CC(=O)OCOC(F)(F)F 432.3, C-Cl in FCCl 355.1
ΔH = 781.9 - 787.4 = -5.5 kJ/mol

O=C(C=CCO)OCc1ccc([N+](=O)[O-])cc1 + [H][H] → O=CC=CCO + O=[N+]([O-])c1ccc(CO)cc1
Broken: C-O in O=C(C=CCO)OCc1ccc([N+](=O)[O-])cc1 417.4, H-H in [H][H] 435.4
Formed: C-H in O=CC=CCO 378.1, O-H in O=[N+]([O-])c1ccc(CO)cc1 440.3
ΔH = 852.8 - 818.4 = 34.4 kJ/mol